**Bond dissociation enthalpies (calculated, gas phase, 298.15 K, machine-learned potential, ±1.8 kJ/mol)**

**NCc1cnc(O)nc1**

bond: radicals formed; bond dissociation enthalpy (kJ/mol)
- C-O: NCc1cn[c]nc1 + hydroxyl radical ([OH]); 493
- C-H: NCc1[c]nc(O)nc1 + hydrogen atom ([H]); 449
- O-H: NCc1cnc([O])nc1 + hydrogen atom ([H]); 426
- N-H: [NH]Cc1cnc(O)nc1 + hydrogen atom ([H]); 421
- C-C: [CH2]N + Oc1nc[c]cn1; 412
- C-H: N[CH]c1cnc(O)nc1 + hydrogen atom ([H]); 342
- C-N: amino radical ([NH2]) + [CH2]c1cnc(O)nc1; 310

**SC=CBr**

- C-H: SC=[C]Br + hydrogen atom ([H]); 458
- C-H: S[C]=CBr + hydrogen atom ([H]); 439
- C-S: sulfanyl radical ([SH]) + [CH]=CBr; 364
- C-Br: [CH]=CS + bromine atom ([Br]); 341
- S-H: [S]C=CBr + hydrogen atom ([H]); 339